Acidities, calculated (isolated molecules, 298.15 K, ±0.4 kcal/mol)

COCC(=O)CN:

ion formed: atom, deprotonation enthalpy (kcal/mol)
CO[CH-]C(=O)CN: C, 360.8
COCC(=O)[CH-]N: C, 361.0
COCC(=O)C[NH-]: N, 384.4

O=C(O)c1cc(S)on1:

O=C(O)c1cc([S-])on1: S, 314.9
O=C([O-])c1cc(S)on1: O, 332.6

CC(=O)C=CN:

CC(=O)C=C[NH-]: N, 354.7
[CH2-]C(=O)C=CN: C, 369.5